A distorted molecule: calculated positions (bohr) and forces (hartree/bohr, ±0.00018); atoms in the order of the SMILES, hydrogens last

CN(C)c1ccnc([SiH3])n1

Energy above the relaxed shape: 0.0424 hartree

atom x y z Fx Fy Fz
C1 4.485 0.567 0.181 0.0030 0.0134 0.1393
N2 2.137 1.381 1.484 0.0070 0.0257 0.0088
C3 2.344 2.772 3.926 0.0267 -0.0501 -0.0082
C4 -0.128 0.649 0.610 0.0040 -0.0033 0.0066
C5 -2.441 1.152 1.780 0.0174 0.0393 0.0717
C6 -4.624 0.132 1.006 0.0382 -0.0248 -0.0856
N7 -4.577 -1.193 -1.268 -0.0062 -0.0020 0.0322
C8 -2.238 -1.625 -2.196 -0.0837 -0.0236 -0.0486
Si9 -2.198 -3.523 -5.255 0.0115 -0.0240 0.0318
N10 -0.142 -0.780 -1.438 0.0712 0.0131 0.0128
H11 4.284 0.394 -1.628 -0.0144 -0.0080 -0.1057
H12 4.958 -1.237 1.082 0.0079 -0.0001 -0.0094
H13 5.911 1.970 0.742 -0.0021 -0.0069 -0.0085
H14 1.095 4.275 4.012 -0.0214 0.0345 -0.0046
H15 1.754 1.505 5.521 0.0132 0.0078 -0.0107
H16 4.336 3.432 4.102 -0.0187 -0.0064 0.0031
H17 -2.452 2.307 3.564 0.0002 -0.0125 -0.0204
H18 -6.342 0.538 1.787 -0.0416 0.0053 0.0213
H19 -4.641 -4.652 -5.644 -0.0123 -0.0033 -0.0042
H20 -1.417 -2.075 -7.355 0.0067 0.0162 -0.0195
H21 -0.321 -5.663 -4.914 -0.0066 0.0099 -0.0021